# Bond strengths (calculated, isolated molecules, 298.15 K, from a machine-learned potential, ±0.03 eV)

## c1ccc2c(OC3CCC4NCCCCCC43)cccc2c1

| bond | radicals formed | bond dissociation enthalpy (eV) |
| --- | --- | --- |
| C-O | [O]c1cccc2ccccc12 + [CH]1CCC2NCCCCCC12 | 2.671 |
| C-H | c1ccc2c(OC3CC[C]4NCCCCCC43)cccc2c1 + hydrogen atom, [H] | 3.856 |
| N-H | c1ccc2c(OC3CCC4[N]CCCCCC43)cccc2c1 + hydrogen atom, [H] | 4.006 |
| C-H | [CH]1CCCCC2C(CCC2Oc2cccc3ccccc23)N1 + hydrogen atom, [H] | 4.017 |
| C-H | [CH]1CCNC2CCC(Oc3cccc4ccccc34)C2CC1 + hydrogen atom, [H] | 4.129 |
| C-H | [CH]1CCCC2C(CCC2Oc2cccc3ccccc23)NC1 + hydrogen atom, [H] | 4.178 |
| C-H | [CH]1CCCNC2CCC(Oc3cccc4ccccc34)C2C1 + hydrogen atom, [H] | 4.183 |
| C-H | c1ccc2c(O[C]3CCC4NCCCCCC34)cccc2c1 + hydrogen atom, [H] | 4.188 |
| C-H | [CH]1CC(Oc2cccc3ccccc23)C2CCCCCNC12 + hydrogen atom, [H] | 4.195 |
| C-H | c1ccc2c(OC3CCC4NCCCCC[C]43)cccc2c1 + hydrogen atom, [H] | 4.198 |
| C-H | [CH]1CCCCNC2CCC(Oc3cccc4ccccc34)C12 + hydrogen atom, [H] | 4.217 |
| C-H | [CH]1CC2NCCCCCC2C1Oc1cccc2ccccc12 + hydrogen atom, [H] | 4.285 |
| C-O | [c]1cccc2ccccc12 + [O]C1CCC2NCCCCCC12 | 4.433 |
| C-H | [c]1cc(OC2CCC3NCCCCCC32)c2ccccc2c1 + hydrogen atom, [H] | 4.903 |
| C-H | [c]1ccc2c(OC3CCC4NCCCCCC43)cccc2c1 + hydrogen atom, [H] | 4.921 |
| C-H | [c]1ccc2cccc(OC3CCC4NCCCCCC43)c2c1 + hydrogen atom, [H] | 4.923 |
| C-H | [c]1ccc2ccccc2c1OC1CCC2NCCCCCC21 + hydrogen atom, [H] | 4.959 |
| C-H | [c]1cccc2c(OC3CCC4NCCCCCC43)cccc12 + hydrogen atom, [H] | 4.973 |
| C-H | [c]1cccc2cccc(OC3CCC4NCCCCCC43)c12 + hydrogen atom, [H] | 5.012 |
| C-H | [c]1ccc(OC2CCC3NCCCCCC32)c2ccccc12 + hydrogen atom, [H] | 5.021 |

## c1ccc2c(Oc3cccc4ccccc34)cccc2c1

| bond | radicals formed | bond dissociation enthalpy (eV) |
| --- | --- | --- |
| C-O | [c]1cccc2ccccc12 + [O]c1cccc2ccccc12 | 3.296 |
| C-H | [c]1cc(Oc2cccc3ccccc23)c2ccccc2c1 + hydrogen atom, [H] | 4.884 |
| C-H | [c]1ccc2c(Oc3cccc4ccccc34)cccc2c1 + hydrogen atom, [H] | 4.887 |
| C-H | [c]1ccc2cccc(Oc3cccc4ccccc34)c2c1 + hydrogen atom, [H] | 4.891 |
| C-H | [c]1cccc2c(Oc3cccc4ccccc34)cccc12 + hydrogen atom, [H] | 4.906 |
| C-H | [c]1ccc(Oc2cccc3ccccc23)c2ccccc12 + hydrogen atom, [H] | 4.926 |
| C-H | [c]1cccc2cccc(Oc3cccc4ccccc34)c12 + hydrogen atom, [H] | 4.934 |
| C-H | [c]1ccc2ccccc2c1Oc1cccc2ccccc12 + hydrogen atom, [H] | 4.951 |

## c1ccc2c(Oc3ccncn3)cccc2c1

| bond | radicals formed | bond dissociation enthalpy (eV) |
| --- | --- | --- |
| C-O | [O]c1cccc2ccccc12 + [c]1ccncn1 | 3.301 |
| C-O | [c]1cccc2ccccc12 + [O]c1ccncn1 | 4.092 |
| C-H | [c]1cc(Oc2cccc3ccccc23)ncn1 + hydrogen atom, [H] | 4.677 |
| C-H | [c]1nccc(Oc2cccc3ccccc23)n1 + hydrogen atom, [H] | 4.722 |
| C-H | [c]1ccc2cccc(Oc3ccncn3)c2c1 + hydrogen atom, [H] | 4.895 |
| C-H | [c]1ccc2c(Oc3ccncn3)cccc2c1 + hydrogen atom, [H] | 4.896 |
| C-H | [c]1cc(Oc2ccncn2)c2ccccc2c1 + hydrogen atom, [H] | 4.904 |
| C-H | [c]1cccc2c(Oc3ccncn3)cccc12 + hydrogen atom, [H] | 4.910 |
| C-H | [c]1cccc2cccc(Oc3ccncn3)c12 + hydrogen atom, [H] | 4.917 |
| C-H | [c]1ccc(Oc2ccncn2)c2ccccc12 + hydrogen atom, [H] | 4.928 |
| C-H | [c]1ccc2ccccc2c1Oc1ccncn1 + hydrogen atom, [H] | 4.949 |
| C-H | [c]1cncnc1Oc1cccc2ccccc12 + hydrogen atom, [H] | 5.009 |

## c1ccc2c(SCc3cccc4ncccc34)nccc2c1

| bond | radicals formed | bond dissociation enthalpy (eV) |
| --- | --- | --- |
| C-S | [S]c1nccc2ccccc12 + [CH2]c1cccc2ncccc12 | 2.659 |
| C-H | [CH](Sc1nccc2ccccc12)c1cccc2ncccc12 + hydrogen atom, [H] | 3.627 |
| C-S | [c]1nccc2ccccc12 + [S]Cc1cccc2ncccc12 | 3.718 |
| C-C | [CH2]Sc1nccc2ccccc12 + [c]1cccc2ncccc12 | 4.191 |
| C-H | [c]1ccc2c(CSc3nccc4ccccc34)cccc2n1 + hydrogen atom, [H] | 4.598 |
| C-H | [c]1cc2ccccc2c(SCc2cccc3ncccc23)n1 + hydrogen atom, [H] | 4.719 |
| C-H | [c]1ccnc2cccc(CSc3nccc4ccccc34)c12 + hydrogen atom, [H] | 4.810 |
| C-H | [c]1cc(CSc2nccc3ccccc23)c2cccnc2c1 + hydrogen atom, [H] | 4.878 |
| C-H | [c]1cccc2ccnc(SCc3cccc4ncccc34)c12 + hydrogen atom, [H] | 4.885 |
| C-H | [c]1ccc2c(SCc3cccc4ncccc34)nccc2c1 + hydrogen atom, [H] | 4.890 |
| C-H | [c]1ccc2ccnc(SCc3cccc4ncccc34)c2c1 + hydrogen atom, [H] | 4.900 |
| C-H | [c]1cnc2cccc(CSc3nccc4ccccc34)c2c1 + hydrogen atom, [H] | 4.905 |
| C-H | [c]1ccc2ncccc2c1CSc1nccc2ccccc12 + hydrogen atom, [H] | 4.909 |
| C-H | [c]1cccc2c(SCc3cccc4ncccc34)nccc12 + hydrogen atom, [H] | 4.916 |
| C-H | [c]1cnc(SCc2cccc3ncccc23)c2ccccc12 + hydrogen atom, [H] | 4.954 |
| C-H | [c]1ccc(CSc2nccc3ccccc23)c2cccnc12 + hydrogen atom, [H] | 4.985 |

## c1ccc2c(c1)CC1CCC21

| bond | radicals formed | bond dissociation enthalpy (eV) |
| --- | --- | --- |
| C-H | [CH]1c2ccccc2C2CCC12 + hydrogen atom, [H] | 3.790 |
| C-H | c1ccc2c(c1)CC1CC[C]21 + hydrogen atom, [H] | 4.186 |
| C-H | [CH]1CC2c3ccccc3CC12 + hydrogen atom, [H] | 4.331 |
| C-H | [CH]1CC2Cc3ccccc3C12 + hydrogen atom, [H] | 4.358 |
| C-H | c1ccc2c(c1)C[C]1CCC12 + hydrogen atom, [H] | 4.449 |
| C-H | [c]1cccc2c1CC1CCC21 + hydrogen atom, [H] | 4.871 |
| C-H | [c]1cccc2c1C1CCC1C2 + hydrogen atom, [H] | 4.875 |
| C-H | [c]1ccc2c(c1)CC1CCC21 + hydrogen atom, [H] | 4.881 |
| C-H | [c]1ccc2c(c1)C1CCC1C2 + hydrogen atom, [H] | 4.882 |

## c1ccc2c(c1)CC2

| bond | radicals formed | bond dissociation enthalpy (eV) |
| --- | --- | --- |
| C-H | [CH]1Cc2ccccc21 + hydrogen atom, [H] | 4.022 |
| C-H | [c]1ccc2c(c1)CC2 + hydrogen atom, [H] | 4.865 |
| C-H | [c]1cccc2c1CC2 + hydrogen atom, [H] | 4.875 |